Geometry and vibrations, calculated (gas phase, Å, at the energy minimum)

C(/CCc1ccccc1)=N\CC1CC1, C13H17N

Harmonic vibrations (cm^-1): 10, 27, 47, 66, 92, 126, 164, 220, 267, 318, 349, 369, 410, 429, 447, 496, 562, 573, 629, 709, 756, 772, 776, 812, 844, 856, 879, 886, 926, 929, 956, 985, 995, 1003, 1008, 1019, 1039, 1050, 1051, 1067, 1072, 1090, 1115, 1137, 1172, 1181, 1197, 1200, 1221, 1223, 1232, 1237, 1278, 1323, 1341, 1348, 1362, 1376, 1399, 1430, 1472, 1480, 1486, 1496, 1496, 1519, 1534, 1633, 1655, 1729, 2960, 2971, 3034, 3041, 3066, 3082, 3111, 3139, 3144, 3166, 3170, 3177, 3184, 3193, 3206, 3226, 3239
Zero-point energy: 708.6 kJ/mol
Entropy at 298.15 K (vibrations below 60 cm^-1 counted as 60): 484.8 J/(mol K)
Rotational constants (GHz): 0.859, 0.543, 0.392

31
C(/CCc1ccccc1)=N\CC1CC1
N -0.30 -1.12 1.77
H 2.90 1.28 0.87
H -0.85 2.24 -0.93
H 0.01 -2.94 -0.25
H -0.66 -1.45 -2.13
C 0.31 1.11 2.46
H 2.29 0.57 -3.31
C -0.65 0.08 1.98
H -1.81 -3.67 -1.79
C -0.94 -2.44 -0.16
C -2.03 -2.87 -1.10
C -1.31 -2.02 1.23
H -1.36 -2.90 1.88
H -0.52 2.75 1.33
C 2.74 0.87 -1.23
C 2.26 1.32 -0.00
C 0.96 1.82 0.12
C 0.63 1.41 -2.25
C 0.45 2.27 1.46
C -1.34 -1.55 -1.30
C 1.92 0.92 -2.36
H -3.04 -2.86 -0.73
H -0.04 1.52 3.42
C 0.16 1.86 -1.01
H 3.75 0.49 -1.31
H 1.12 3.02 1.88
H -1.89 -0.66 -1.06
H 1.27 0.63 2.63
H -1.68 0.41 1.79
H -0.01 1.45 -3.11
H -2.31 -1.55 1.22

C(/CCc1ccccc1)=N/CCc1ccccc1, C17H19N

Harmonic vibrations (cm^-1): 32, 42, 52, 55, 77, 108, 112, 150, 205, 232, 251, 321, 323, 354, 410, 411, 415, 485, 497, 517, 559, 571, 624, 629, 634, 710, 711, 765, 765, 774, 781, 833, 856, 860, 862, 884, 920, 926, 967, 986, 987, 997, 1003, 1005, 1011, 1019, 1020, 1024, 1050, 1051, 1065, 1079, 1103, 1113, 1170, 1172, 1198, 1199, 1200, 1209, 1225, 1234, 1237, 1266, 1327, 1335, 1345, 1363, 1364, 1366, 1377, 1386, 1418, 1471, 1483, 1488, 1488, 1493, 1496, 1532, 1533, 1629, 1632, 1652, 1654, 1713, 3007, 3038, 3041, 3044, 3061, 3072, 3089, 3093, 3110, 3163, 3166, 3175, 3176, 3184, 3186, 3196, 3198, 3205, 3207
Zero-point energy: 833.0 kJ/mol
Entropy at 298.15 K (vibrations below 60 cm^-1 counted as 60): 532.5 J/(mol K)
Rotational constants (GHz): 0.611, 0.366, 0.285

37
C(/CCc1ccccc1)=N/CCc1ccccc1
C -0.78 -1.84 -0.48
C -2.19 -1.25 -0.61
C -2.30 0.15 -0.08
H -2.44 1.89 2.83
H 3.12 -1.35 1.63
C -2.32 0.41 1.29
N -0.47 -2.10 0.92
C 1.91 -2.64 0.38
C -2.42 1.71 1.77
H -2.59 3.79 1.25
H 3.25 -0.54 -1.95
H 1.64 -2.72 -0.67
H -0.74 -2.78 -1.04
C 1.23 2.07 -1.18
H 3.85 -1.74 0.08
C -2.38 1.23 -0.96
C -2.51 2.78 0.88
H 2.40 -3.57 0.67
H 0.34 2.41 0.75
H -2.88 -1.91 -0.08
C 2.38 -0.20 -0.02
H -2.47 -1.26 -1.66
H 0.87 -2.63 2.31
C 0.99 1.78 0.16
H -2.25 -0.42 1.98
H -2.56 3.36 -1.19
H 1.37 0.42 1.77
C 2.91 -1.48 0.57
H 0.77 2.94 -1.63
H 2.24 1.47 -2.97
H -2.37 1.05 -2.03
C 2.05 1.24 -1.94
C -2.49 2.54 -0.49
C 0.70 -2.46 1.25
C 2.61 0.11 -1.36
H -0.05 -1.15 -0.92
C 1.57 0.65 0.74

C(/Cc1ccccc1)=N/Cc1ccccc1, C15H15N

Harmonic vibrations (cm^-1): 12, 40, 50, 67, 82, 152, 190, 260, 299, 341, 347, 408, 411, 435, 479, 495, 546, 612, 627, 629, 637, 710, 712, 751, 763, 788, 838, 859, 864, 870, 924, 928, 970, 988, 989, 991, 1006, 1007, 1017, 1019, 1024, 1050, 1050, 1066, 1103, 1110, 1172, 1173, 1199, 1200, 1202, 1222, 1228, 1249, 1309, 1323, 1332, 1349, 1364, 1370, 1412, 1477, 1486, 1488, 1519, 1532, 1533, 1631, 1632, 1651, 1652, 1707, 3029, 3044, 3078, 3089, 3126, 3167, 3168, 3178, 3181, 3187, 3191, 3195, 3199, 3206, 3208
Zero-point energy: 682.9 kJ/mol
Entropy at 298.15 K (vibrations below 60 cm^-1 counted as 60): 487.1 J/(mol K)
Rotational constants (GHz): 0.817, 0.398, 0.307

31
C(/Cc1ccccc1)=N/Cc1ccccc1
C 0.37 0.18 -2.32
H 0.29 3.07 0.77
C -1.49 -0.68 -0.94
H 0.34 2.42 3.15
H 1.73 0.50 3.88
C 2.47 0.09 1.90
H -0.30 -0.34 0.81
C -1.02 -0.99 0.34
N 1.50 0.75 -2.19
C 1.71 0.79 2.84
C 1.60 1.93 -1.32
C 2.44 0.47 0.56
H 2.52 2.45 -1.59
H 3.01 -0.09 -0.17
H -1.65 0.80 -2.48
H -1.11 -2.34 2.00
H 0.78 2.62 -1.48
C -2.87 -2.67 -0.88
C -0.95 0.52 -1.68
H -0.86 1.37 -1.00
H 3.08 -0.74 2.21
C 0.91 2.24 1.09
H 0.35 -0.70 -2.96
C 0.94 1.87 2.43
H -2.76 -3.84 0.92
H -2.79 -1.30 -2.53
C -2.42 -1.53 -1.54
H -3.60 -3.31 -1.35
C -2.40 -2.96 0.40
C -1.48 -2.12 1.00
C 1.65 1.54 0.14

C(/Cc1ccccc1)=N\Cc1ccccc1, C15H15N

Harmonic vibrations (cm^-1): 14, 16, 41, 50, 74, 170, 200, 238, 292, 312, 352, 358, 409, 412, 462, 492, 578, 580, 610, 628, 630, 709, 713, 759, 763, 802, 834, 858, 864, 900, 929, 931, 979, 987, 991, 995, 1005, 1007, 1018, 1020, 1048, 1050, 1059, 1092, 1103, 1115, 1172, 1172, 1198, 1200, 1215, 1222, 1233, 1241, 1302, 1330, 1337, 1354, 1365, 1370, 1397, 1477, 1487, 1488, 1500, 1532, 1534, 1632, 1635, 1652, 1654, 1718, 2979, 2995, 3050, 3089, 3109, 3166, 3171, 3172, 3174, 3185, 3186, 3195, 3195, 3206, 3207
Zero-point energy: 681.6 kJ/mol
Entropy at 298.15 K (vibrations below 60 cm^-1 counted as 60): 492.0 J/(mol K)
Rotational constants (GHz): 1.003, 0.281, 0.230

31
C(/Cc1ccccc1)=N\Cc1ccccc1
C 0.57 -1.05 2.39
C -2.49 1.40 -3.09
C 1.31 -1.57 0.05
H -2.65 1.36 -4.16
C 3.62 -2.01 -0.50
H 2.01 -2.01 -1.93
H 1.02 -0.95 3.38
C -3.36 1.54 -0.85
H -0.18 -1.83 2.43
C -0.99 1.40 -1.20
C 1.65 -1.39 1.39
H 3.25 -1.38 2.81
H -4.58 1.52 -2.62
H 0.50 1.14 2.05
C -0.11 0.23 2.01
H 4.38 -2.25 -1.23
C 3.96 -1.83 0.83
H -2.78 1.71 1.67
H 0.02 1.36 -0.81
H -4.21 1.61 -0.18
H 0.28 -1.46 -0.26
C -1.20 1.35 -2.58
C -2.07 1.50 -0.33
C -1.83 1.54 1.16
H -1.14 2.35 1.41
H 4.99 -1.93 1.14
C 2.29 -1.88 -0.89
H -0.35 1.28 -3.25
C -3.57 1.49 -2.23
C 2.98 -1.52 1.77
N -1.31 0.25 1.60